Conformers (calculated, isolated molecules, atoms numbered as in the SMILES, hydrogens last, machine-learned potential, ±0.004 eV)

**c1ccc(/N=N/[C@@H]2CC[C@@H]3NCC[C@H]3C2)cc1**

conformer  shape                                ΔE (eV)
1          C3-C4-N5-N6 178°; N5-N6-C7-C8 -125°  0.000
2          C3-C4-N5-N6 1°; N5-N6-C7-C8 -123°    0.001
3          C3-C4-N5-N6 178°; N5-N6-C7-C8 7°     0.069
4          C3-C4-N5-N6 10°; N5-N6-C7-C8 10°     0.074

**c1ccc(/N=N/C2CCCC2)cc1**

conformer  shape                                ΔE (eV)
1          C3-C4-N5-N6 0°; N5-N6-C7-C8 126°     0.000
2          C3-C4-N5-N6 3°; N5-N6-C7-C8 -129°    0.000
3          C3-C4-N5-N6 178°; N5-N6-C7-C8 125°   0.013
4          C3-C4-N5-N6 179°; N5-N6-C7-C8 -126°  0.013

**c1ccc(/N=N/[C@@H]2CCCC[C@@H]3CCCN[C@@H]32)cc1**

conformer  shape                                                                         ΔE (eV)
1          C3-C4-N5-N6 176°; N5-N6-C7-C8 -103°; C11 on C12 axial; C7 on C17 equatorial   0.000
2          C3-C4-N5-N6 174°; N5-N6-C7-C8 98°; C11 on C12 axial; C7 on C17 equatorial     0.044
3          C3-C4-N5-N6 -11°; N5-N6-C7-C8 -93°; C11 on C12 axial; C7 on C17 equatorial    0.102
4          C3-C4-N5-N6 -160°; N5-N6-C7-C8 -123°; C11 on C12 axial; C7 on C17 equatorial  0.114

**c1ccc(/N=N/[C@@H]2CCCC[C@@H]3CCCN[C@H]32)cc1**

conformer  shape                                                                                                            ΔE (eV)
1          C3-C4-N5-N6 170°; N5-N6-C7-C8 -103°; C11 on C12 equatorial; C7 on C17 equatorial                                 0.000
2          C3-C4-N5-N6 -2°; N5-N6-C7-C8 -91°; C11 on C12 equatorial; C7 on C17 equatorial                                   0.052
3          C3-C4-N5-N6 170°; N5-N6-C7-C8 -114°; C11 on C12 equatorial; C7 on C17 equatorial                                 0.071
4          C3-C4-N5-N6 179°; N5-N6-C7-C8 147°; C11 on C12 equatorial; C7 on C17 equatorial                                  0.111
5          C3-C4-N5-N6 179°; N5-N6-C7-C8 77°; C11 on C12 equatorial; C7 on C17 equatorial; hydrogen bond N16-H···N5 2.15 Å  0.121

**c1ccc(/N=N/[C@@H]2CCCC[C@H]3CCCN[C@@H]32)cc1**

conformer  shape                                                                              ΔE (eV)
1          C3-C4-N5-N6 3°; N5-N6-C7-C8 -137°; C11 on C12 equatorial; C7 on C17 equatorial     0.000
2          C3-C4-N5-N6 21°; N5-N6-C7-C8 -107°; C11 on C12 equatorial; C7 on C17 equatorial    0.072
3          C3-C4-N5-N6 -160°; N5-N6-C7-C8 -134°; C11 on C12 equatorial; C7 on C17 equatorial  0.078
4          C3-C4-N5-N6 13°; N5-N6-C7-C8 -115°                                                 0.183

**c1ccc(/N=N/[C@@H]2CCCCCO2)cc1**

conformer  shape                              ΔE (eV)
1          C3-C4-N5-N6 4°; N5-N6-C7-C8 122°   0.000
2          C3-C4-N5-N6 2°; N5-N6-C7-C8 -103°  0.043
3          C3-C4-N5-N6 -3°; N5-N6-C7-C8 -91°  0.073
4          C3-C4-N5-N6 -12°; N5-N6-C7-C8 35°  0.095
5          C3-C4-N5-N6 0°; N5-N6-C7-C8 -87°   0.100